# Calculated conformers of FC(F)(F)/C=C/OCc1ccc(C(F)(F)F)cc1 (gas phase, atoms numbered as in the SMILES, hydrogens last, ±0.4 kJ/mol)

conformer: shape | energy above the lowest (kJ/mol)
- 1: F1-C2-C5-C6 4°; C5-C6-O7-C8 -3°; C6-O7-C8-C9 74°; O7-C8-C9-C10 -146°; C11-C12-C13-F14 153° | 0.0
- 2: F1-C2-C5-C6 124°; C5-C6-O7-C8 -3°; C6-O7-C8-C9 74°; O7-C8-C9-C10 -146°; C11-C12-C13-F14 88° | 0.1
- 3: F1-C2-C5-C6 121°; C5-C6-O7-C8 0°; C6-O7-C8-C9 180°; O7-C8-C9-C10 89°; C11-C12-C13-F14 31° | 0.8
- 4: F1-C2-C5-C6 121°; C5-C6-O7-C8 176°; C6-O7-C8-C9 -67°; O7-C8-C9-C10 138°; C11-C12-C13-F14 6° | 5.8
- 5: F1-C2-C5-C6 1°; C5-C6-O7-C8 -171°; C6-O7-C8-C9 67°; O7-C8-C9-C10 46°; C11-C12-C13-F14 -47° | 6.0